Bond lengths and angles, calculated (isolated molecules, atoms numbered as in the SMILES, hydrogens last):

C#C[C@H]1CN(S(C)(=O)=O)CCO1:

bond: length (Å)
C1#C2: 1.204
C2-C3: 1.460
C3-C4: 1.526
C4-N5: 1.460
N5-S6: 1.638
S6-C7: 1.767
S6=O8: 1.426
S6=O9: 1.426
N5-C10: 1.462
C10-C11: 1.515
C11-O12: 1.418
O12-C3: 1.419

angle: value (degrees)
C1-C2-C3: 177.3
C2-C3-C4: 110.4
C2-C3-O12: 108.7
C4-C3-O12: 110.5
C3-C4-N5: 107.9
C4-N5-S6: 117.4
C4-N5-C10: 113.0
S6-N5-C10: 117.8
N5-S6-C7: 105.8
N5-S6-O8: 106.8
N5-S6-O9: 106.7
C7-S6-O8: 107.4
C7-S6-O9: 107.5
O8-S6-O9: 121.6

C#CN1CCO[C@H](Br)C1:

bond: length (Å)
C1#C2: 1.207
C2-N3: 1.350
N3-C4: 1.462
C4-C5: 1.511
C5-O6: 1.428
O6-C7: 1.377
C7-Br8: 1.986
C7-C9: 1.515
C9-N3: 1.456

angle: value (degrees)
C1-C2-N3: 179.5
C2-N3-C4: 115.1
C2-N3-C9: 114.6
C4-N3-C9: 111.8
N3-C4-C5: 108.4
C4-C5-O6: 111.2
C5-O6-C7: 113.6
O6-C7-Br8: 111.5
O6-C7-C9: 113.1
Br8-C7-C9: 109.5
C7-C9-N3: 110.0

C#CN1CCO[C@H](C(=O)OC)C1:

bond: length (Å)
C1#C2: 1.207
C2-N3: 1.351
N3-C4: 1.466
C4-C5: 1.512
C5-O6: 1.425
O6-C7: 1.404
C7-C8: 1.527
C8=O9: 1.201
C8-O10: 1.341
O10-C11: 1.433
C7-C12: 1.522
C12-N3: 1.462

angle: value (degrees)
C1-C2-N3: 179.1
C2-N3-C4: 114.8
C2-N3-C12: 114.5
C4-N3-C12: 111.0
N3-C4-C5: 108.4
C4-C5-O6: 111.3
C5-O6-C7: 113.1
O6-C7-C8: 112.0
O6-C7-C12: 111.5
C8-C7-C12: 111.7
C7-C8-O9: 125.9
C7-C8-O10: 110.0
O9-C8-O10: 124.1
C8-O10-C11: 114.4

C#CN1CCO[C@H](C(C)(C)C)C1:

bond: length (Å)
C1#C2: 1.207
C2-N3: 1.350
N3-C4: 1.463
C4-C5: 1.512
C5-O6: 1.414
O6-C7: 1.423
C7-C8: 1.533
C8-C9: 1.528
C8-C10: 1.529
C8-C11: 1.528
C7-C12: 1.520
C12-N3: 1.467

angle: value (degrees)
C1-C2-N3: 179.2
C2-N3-C4: 114.7
C2-N3-C12: 114.4
C4-N3-C12: 112.3
N3-C4-C5: 108.3
C4-C5-O6: 110.9
C5-O6-C7: 111.3
O6-C7-C8: 108.1
O6-C7-C12: 109.5
C8-C7-C12: 115.0
C7-C8-C9: 109.4
C7-C8-C10: 108.0
C7-C8-C11: 111.6
C9-C8-C10: 108.8